Reaction energies, computed (isolated molecules, 298.15 K, machine-learned potential, ±0.03 eV)

reaction	type	ΔH (eV)	Gibbs energy of reaction (eV)
O=[N+]([O-])c1ccc(CC=S)o1 + O (water) ⇌ S=CCc1ccco1 + O[N+](=O)[O-] (nitric acid)	reverse of the nitration of the aromatic ring with nitric acid	1.098	1.030
S=CCc1occc1Cl + Cl (hydrogen chloride) ⇌ S=CCc1ccco1 + ClCl (chlorine)	reverse of the chlorination of the aromatic ring	1.152	1.124
C1=CCC(CC=NCC2CC2)CC1 ⇌ C=CCC=NCC1CC1 + C=CC=C (1,3-butadiene)	reverse of the Diels-Alder reaction with 1,3-butadiene	1.753	1.087
C=CCC=NCC1(Cl)CC1 + Cl (hydrogen chloride) ⇌ C=CCC=NCC1CC1 + ClCl (chlorine)	reverse of the chlorination of a saturated carbon	1.308	1.266
CCC(C)CBr + CN (methylamine) ⇌ CC(CBr)CCN + C (methane)	reverse of the exchange of groups with methane	-0.226	-0.130
CC(CCN)C(Cl)Br + Cl (hydrogen chloride) ⇌ CC(CBr)CCN + ClCl (chlorine)	reverse of the chlorination of a saturated carbon	1.150	1.122